Conformers of C=C[C@H]1C[C@@H](P(C)C)[C@]1(NC)Oc1nnc(Sc2cn[nH]c2)s1 (computed, gas phase, atoms numbered as in the SMILES, hydrogens last, ±0.4 kJ/mol)

conformer	shape	relative energy (kJ/mol)
1	C1-C2-C3-C4 -3°; C4-C5-P6-C7 -43°; C5-C9-N10-C11 -178°; C5-C9-O12-C13 74°; C9-O12-C13-N14 -11°	0.00
2	C1-C2-C3-C4 126°; C4-C5-P6-C7 -80°; C5-C9-N10-C11 176°; C5-C9-O12-C13 74°; C9-O12-C13-N14 0°; hydrogen bond N10-H···N14 2.29 Å	4.80
3	C1-C2-C3-C4 128°; C4-C5-P6-C7 -165°; C5-C9-N10-C11 -77°; C5-C9-O12-C13 -169°; C9-O12-C13-N14 0°	7.43
4	C1-C2-C3-C4 -2°; C4-C5-P6-C7 -63°; C5-C9-N10-C11 -179°; C5-C9-O12-C13 -45°; C9-O12-C13-N14 -21°	15.84
5	C1-C2-C3-C4 -3°; C4-C5-P6-C7 -169°; C5-C9-N10-C11 -82°; C5-C9-O12-C13 -48°; C9-O12-C13-N14 -7°	19.43